**Calculated enthalpies of isomers of C14H19OP (gas phase, 298.15 K, machine-learned potential, ±1.1 kJ/mol)**

| isomer | enthalpy above the lowest of these (kJ/mol) |
| --- | --- |
| COc1ccc(/C(=C/P(C)C)C2CC2)cc1 | 0.0 |
| COc1ccc(/C(=C\P(C)C)C2CC2)cc1 | 0.5 |